Distorted molecules: computed positions (Å) and forces (kJ/mol/Å, ±0.9); atoms in the order of the SMILES, hydrogens last

CCCC(=C=O)CCl

Energy above the relaxed shape: 57.5 kJ/mol

atom x y z Fx Fy Fz
C1 -1.195 -1.612 0.401 -93.6 -128.1 -174.4
C2 -1.072 -0.207 0.879 -63.6 114.9 38.7
C3 0.379 0.362 0.965 -150.4 -175.3 -39.1
C4 0.969 0.438 -0.394 11.7 47.8 -10.0
C5 2.113 -0.154 -0.607 134.6 -88.0 -58.5
O6 3.103 -0.750 -0.814 -73.0 54.3 23.3
C7 0.346 1.245 -1.478 442.1 101.9 -21.5
Cl8 0.345 3.061 -0.978 -11.1 -107.1 -48.1
H9 -2.302 -1.981 0.365 198.0 63.7 7.6
H10 -0.765 -1.672 -0.634 -62.5 -4.4 58.2
H11 -0.589 -2.338 0.943 -17.7 11.6 41.2
H12 -1.756 0.464 0.252 104.9 -67.7 74.8
H13 -1.466 -0.144 1.894 -14.9 10.7 6.5
H14 0.257 1.313 1.386 27.4 148.9 60.2
H15 0.970 -0.269 1.639 -7.1 15.8 -17.1
H16 1.005 1.134 -2.417 -140.2 45.9 125.6
H17 -0.621 0.974 -1.602 -284.5 -44.7 -67.5

C=CCC/C=C/P(C)C

Energy above the relaxed shape: 198.7 kJ/mol

atom x y z Fx Fy Fz
C1 4.544 0.177 0.119 291.9 440.2 -196.0
C2 3.646 0.614 -0.732 -143.4 126.8 -257.9
C3 2.286 -0.027 -0.947 123.8 184.9 207.1
C4 1.144 0.908 -0.627 87.9 299.3 78.7
C5 -0.184 0.331 -0.808 -54.2 -117.7 -278.9
C6 -1.117 0.077 0.095 70.8 97.7 81.0
P7 -2.681 -0.654 -0.327 -53.9 12.5 99.7
C8 -3.750 0.655 0.498 -158.1 -1000.8 661.9
C9 -2.663 -1.918 1.023 -270.9 -11.9 71.6
H10 4.361 -0.593 0.726 -31.0 -270.6 226.0
H11 5.516 0.816 0.128 -154.9 -164.2 43.0
H12 3.840 1.484 -1.458 0.6 -114.7 132.3
H13 2.166 -0.353 -1.898 -9.7 -97.1 -302.2
H14 2.314 -0.871 -0.327 -55.7 -132.8 100.8
H15 1.291 1.924 -1.225 -41.4 -200.3 75.4
H16 1.244 1.259 0.425 -3.6 -27.3 -44.7
H17 -0.414 -0.043 -1.861 35.0 52.6 118.8
H18 -0.908 0.468 1.103 -31.8 -37.5 -10.2
H19 -4.839 0.126 0.606 222.1 121.6 -48.1
H20 -3.837 1.390 -0.035 -78.1 791.3 -526.5
H21 -3.501 0.812 1.586 18.4 22.4 -124.2
H22 -2.016 -2.720 0.822 116.2 -85.4 -45.9
H23 -3.675 -2.431 1.127 88.7 70.1 -41.9
H24 -2.485 -1.568 2.042 31.6 40.9 -19.9

COC(=O)[C@@H](Cc1cccs1)N=O

Energy above the relaxed shape: 204.9 kJ/mol

atom x y z Fx Fy Fz
C1 -0.988 -0.679 2.998 39.3 -11.3 405.9
O2 -1.428 0.178 2.090 10.2 -183.4 -794.9
C3 -1.129 -0.781 0.679 -13.2 59.8 87.2
O4 -0.645 -1.883 0.686 -90.8 219.8 96.0
C5 -1.564 -0.074 -0.590 -2.4 26.7 34.6
C6 -0.523 -0.206 -1.687 9.7 -4.2 5.0
C7 0.754 0.471 -1.302 7.3 4.6 -0.4
C8 1.857 -0.082 -0.710 -2.4 5.6 -2.3
C9 2.877 0.871 -0.436 -1.7 -0.4 1.1
C10 2.527 2.134 -0.818 0.1 -3.4 -1.1
S11 0.964 2.167 -1.517 0.0 -1.1 0.3
N12 -2.910 -0.681 -0.927 -20.3 -11.4 -3.2
O13 -2.950 -1.189 -2.015 6.3 6.6 7.4
H14 0.073 -0.907 2.989 21.4 1.6 -17.2
H15 -1.223 0.040 3.774 55.8 -91.7 194.9
H16 -1.554 -1.596 3.135 -17.6 -12.3 -16.2
H17 -1.795 0.964 -0.348 0.9 -0.5 4.2
H18 -0.926 0.210 -2.610 -3.7 -0.4 2.4
H19 -0.333 -1.264 -1.863 0.6 -0.7 -4.0
H20 1.924 -1.134 -0.480 2.6 -3.3 0.6
H21 3.825 0.630 0.019 -0.7 0.0 -0.2
H22 3.106 3.039 -0.741 -1.2 -0.4 0.3

CS(=O)(=O)C[C@@H](O)[C@H](O)CCl

Energy above the relaxed shape: 550.8 kJ/mol

atom x y z Fx Fy Fz
C1 2.634 -0.434 -1.386 -128.0 -261.1 -266.0
S2 2.293 -0.422 0.300 44.1 346.4 100.2
O3 3.287 0.421 0.919 -0.3 -110.2 -22.3
O4 1.972 -1.711 0.784 17.9 -219.0 27.3
C5 0.845 0.468 0.434 -64.3 746.7 409.1
C6 -0.571 -0.100 0.236 239.3 43.3 -658.5
O7 -0.852 -1.217 0.865 313.0 -492.8 454.0
C8 -1.860 0.710 0.267 522.0 483.3 -757.0
O9 -1.852 1.311 1.418 -257.1 -279.8 713.3
C10 -3.021 -0.001 -0.337 65.5 250.3 -125.2
Cl11 -2.750 -0.335 -2.175 -43.7 37.9 219.3
H12 1.748 -1.061 -1.878 153.8 153.4 81.1
H13 2.874 0.471 -2.000 -35.6 -58.4 125.1
H14 3.441 -1.173 -1.439 25.3 30.6 -16.8
H15 1.284 1.629 -0.065 -205.7 -332.2 72.9
H16 0.849 1.023 1.638 44.3 -199.8 -289.4
H17 -0.300 -0.499 -0.791 -127.6 88.3 -40.0
H18 0.114 -1.702 1.051 -344.1 128.7 -48.0
H19 -1.629 1.785 -0.453 -52.8 -302.8 101.3
H20 -1.945 0.421 2.053 39.1 345.4 -111.9
H21 -3.813 0.720 -0.146 -69.2 -84.6 -46.6
H22 -2.926 -0.841 0.228 -136.0 -313.2 78.0

CC#C/C=C\C(=O)OCCCl

Energy above the relaxed shape: 329.2 kJ/mol

atom x y z Fx Fy Fz
C1 3.382 0.948 2.361 -589.5 221.3 407.2
C2 1.923 0.283 2.525 352.7 264.2 -90.5
C3 0.763 0.013 2.401 366.8 74.1 -41.6
C4 -0.469 -0.409 2.224 -248.8 -40.4 585.4
C5 -1.203 -0.591 1.216 -612.7 -265.5 -635.5
C6 -0.793 -0.591 -0.256 315.7 152.5 302.4
O7 0.380 -0.269 -0.508 -227.2 -79.8 -82.2
O8 -1.759 -0.917 -1.102 5.9 48.5 199.6
C9 -1.392 -0.869 -2.410 -84.6 -111.1 -292.6
C10 -1.410 0.443 -3.038 -121.8 627.0 538.2
Cl11 -1.159 0.537 -4.676 77.9 -29.5 -226.4
H12 3.839 0.327 2.990 322.3 -258.2 138.7
H13 3.401 1.927 3.032 -39.1 -159.8 -167.6
H14 3.627 1.142 1.402 96.3 5.8 -271.0
H15 -0.977 -0.520 3.238 24.2 -8.0 -127.7
H16 -2.322 -0.983 1.264 234.2 98.3 49.9
H17 -2.230 -1.348 -2.904 58.2 -119.5 -33.0
H18 -0.383 -1.185 -2.604 19.0 -123.8 11.8
H19 -2.439 1.046 -2.823 203.9 -160.9 -33.0
H20 -0.632 1.116 -2.328 -153.3 -135.5 -232.1

O=CN(CO)CCO

Energy above the relaxed shape: 109.0 kJ/mol

atom x y z Fx Fy Fz
O1 2.336 1.061 0.839 10.6 -1.8 11.2
C2 1.352 1.264 0.148 -15.9 -9.7 -11.2
N3 0.641 0.278 -0.455 7.1 13.7 2.8
C4 1.096 -1.070 -0.204 22.1 15.5 29.7
O5 0.859 -1.482 1.127 313.4 252.4 312.7
C6 -0.703 0.529 -0.951 -1.5 0.6 0.8
C7 -1.782 0.303 0.100 1.0 -1.7 0.3
O8 -1.873 -1.043 0.509 -4.8 2.5 -3.8
H9 0.964 2.273 -0.048 0.4 0.2 0.5
H10 2.160 -1.114 -0.424 1.0 1.2 -6.4
H11 0.542 -1.746 -0.848 -4.5 -5.8 2.4
H12 1.646 -0.818 1.840 -336.1 -266.9 -341.8
H13 -0.747 1.562 -1.298 0.2 0.8 -0.2
H14 -0.883 -0.122 -1.805 0.2 -0.8 -1.2
H15 -2.748 0.567 -0.328 0.0 -0.2 -0.3
H16 -1.598 0.966 0.952 0.4 0.0 0.5
H17 -1.077 -1.260 1.010 6.3 -0.1 3.9

CSC[C@@H](C=O)C(C)(C)C

Energy above the relaxed shape: 370.0 kJ/mol

atom x y z Fx Fy Fz
C1 3.127 -1.349 -0.813 -516.5 -93.0 -88.2
S2 2.383 -1.741 0.815 115.7 -123.9 -80.9
C3 1.225 -0.471 0.969 0.2 296.5 -78.6
C4 0.203 -0.271 -0.139 -202.4 -247.5 288.3
C5 -0.337 -1.644 -0.420 -130.2 -118.8 -494.8
O6 -0.486 -2.095 -1.667 71.1 167.1 623.8
C7 -1.002 0.662 0.213 278.0 272.1 -697.8
C8 -1.797 0.776 -1.252 -514.5 97.1 876.5
C9 -1.842 0.251 1.210 -457.7 -413.5 323.0
C10 -0.470 2.091 0.451 705.0 -523.4 130.4
H11 3.426 -0.386 -0.805 121.2 305.7 13.0
H12 2.322 -1.420 -1.689 161.6 -23.1 179.6
H13 3.899 -1.987 -0.963 211.4 -187.3 -50.2
H14 0.759 -0.603 1.896 -96.1 -61.2 134.8
H15 1.680 0.518 1.114 47.7 -20.7 -9.0
H16 0.571 -0.060 -1.042 191.4 174.0 -307.0
H17 -0.723 -2.087 0.518 1.5 -95.6 -79.7
H18 -1.198 0.971 -1.920 620.6 184.8 -647.9
H19 -2.206 -0.175 -1.424 -133.8 -80.8 -36.7
H20 -2.483 1.737 -1.180 65.9 -233.9 -8.8
H21 -1.397 0.058 2.164 51.1 25.4 70.9
H22 -2.694 0.877 1.361 -31.4 90.4 18.1
H23 -2.409 -0.754 1.026 108.8 133.5 -14.2
H24 0.345 2.369 -0.278 -97.1 -31.2 40.6
H25 -1.126 2.783 0.494 -451.3 438.3 41.0
H26 0.133 1.998 1.457 -120.1 69.0 -145.8

C=CC/C=C\[C@@H](C=O)c1ccc(N)cc1

Energy above the relaxed shape: 169.4 kJ/mol

atom x y z Fx Fy Fz
C1 -0.928 -2.896 -0.099 163.3 71.6 -34.2
C2 0.296 -3.473 -0.104 -137.2 279.6 -109.1
C3 1.440 -2.880 -0.859 -2.5 26.6 -28.1
C4 1.144 -1.809 -1.842 -128.0 -402.5 -262.3
C5 1.101 -0.555 -1.629 0.5 600.3 -89.7
C6 1.473 0.241 -0.412 89.0 -184.0 131.8
C7 2.579 1.285 -0.619 -114.0 -50.4 351.1
O8 3.091 1.610 -1.619 102.9 59.2 -241.4
C9 0.242 0.894 0.173 149.6 117.3 -190.6
C10 -0.310 0.390 1.265 -361.0 128.7 240.7
C11 -1.479 1.032 1.805 -51.1 136.5 -56.5
C12 -2.046 2.247 1.218 341.6 -302.8 7.7
N13 -3.165 2.809 1.695 -209.5 325.5 94.6
C14 -1.340 2.751 0.091 -254.2 -67.4 243.1
C15 -0.314 2.068 -0.381 387.3 -1.9 -393.9
H16 -1.668 -3.288 0.549 -80.1 -19.0 28.8
H17 -1.068 -1.908 -0.604 -15.5 -120.5 32.0
H18 0.523 -4.254 0.527 28.4 -181.0 104.2
H19 2.169 -2.441 -0.237 73.8 29.7 149.9
H20 1.997 -3.656 -1.312 43.6 -95.4 -80.1
H21 0.812 -2.164 -2.873 39.0 43.3 133.8
H22 0.802 0.221 -2.439 40.5 -172.6 91.0
H23 1.922 -0.503 0.402 -86.8 155.0 -132.5
H24 2.875 1.759 0.394 -27.3 -37.4 -98.0
H25 0.050 -0.447 1.774 59.0 -118.9 52.9
H26 -1.975 0.664 2.710 30.2 -8.2 -35.2
H27 -3.281 3.852 1.493 30.9 -209.6 10.9
H28 -3.366 2.694 2.689 21.5 -33.0 -51.5
H29 -1.748 3.574 -0.387 -37.9 153.5 -91.9
H30 0.192 2.534 -1.368 -96.1 -122.2 222.8